**Electron affinities of radicals (calculated, gas phase, 298.15 K, ±0.6 kcal/mol)**

| radical | anion | electron affinity (kcal/mol) |
| --- | --- | --- |
| CSc1cccc(C[CH]C(=O)O)c1 | CSc1cccc(C[CH-]C(=O)O)c1 | 47.4 |
| [CH2]C(=O)c1cccc(CSC)c1 | [CH2-]C(=O)c1cccc(CSC)c1 | 50.3 |
| CSc1cccc(C[S])c1 | CSc1cccc(C[S-])c1 | 53.6 |
| CSc1cccc([CH]S(C)(=O)=O)c1 | CSc1cccc([CH-]S(C)(=O)=O)c1 | 55.5 |
| CSCc1cccc([O])c1 | CSCc1cccc([O-])c1 | 55.7 |
| [CH2]S(=O)(=O)Cc1cccc(SC)c1 | [CH2-]S(=O)(=O)Cc1cccc(SC)c1 | 56.0 |
| CSc1cccc(CCC([O])=O)c1 | CSc1cccc(CCC(=O)[O-])c1 | 85.3 |